## Heats of reaction (calculated, gas phase, 298.15 K, from a machine-learned potential, ±0.6 kcal/mol)

reaction	type	ΔH (kcal/mol)
C=CC(CC)OC(C)=O + C (methane) -> C=CC(C)OC(C)=O + CC (ethane)	exchange of groups with methane	2.8
C=CC(CC)OC(C)=O + ClCl (chlorine) -> C=CC(Cl)(CC)OC(C)=O + Cl (hydrogen chloride)	chlorination of a saturated carbon	-27.9
C=CC(CC)OC(C)=O + Cl (hydrogen chloride) -> CCC(OC(C)=O)C(C)Cl	addition of hydrogen chloride to the C=C bond	-17.5
C=CC(CC)OC(C)=O + O (water) -> CCC(OC(C)=O)C(C)O	addition of water to the C=C bond	-13.4
C=CC(CC)OC(C)=O + BrBr (bromine) -> CCC(OC(C)=O)C(Br)CBr	addition of bromine to the C=C bond	-29.5
C=CC(CC)OC(C)=O + Cl (hydrogen chloride) -> CCC(CCCl)OC(C)=O	addition of hydrogen chloride to the C=C bond	-15.7
C=CC(CC)OC(C)=O + C=CC=C (1,3-butadiene) -> CCC(OC(C)=O)C1CC=CCC1	Diels-Alder reaction with 1,3-butadiene	-40.2
C=CC(CC)OC(C)=O + O (water) -> CCC(CCO)OC(C)=O	addition of water to the C=C bond	-12.9